## Computed proton affinities (gas phase, 298.15 K, from a machine-learned potential, ±2 kJ/mol)

### OCCC=CP

| ion formed | atom | proton affinity (kJ/mol) |
| --- | --- | --- |
| OCCC=C[PH3+] | P | 879 |

### C1NCC2OCSC2O1

| ion formed | atom | proton affinity (kJ/mol) |
| --- | --- | --- |
| C1[NH2+]CC2OCSC2O1 | N | 917 |
| C1NCC2OC[SH+]C2O1 | S | 815 |
| C1NCC2[OH+]CSC2O1 | O | 789 |

### COC(=O)C(=O)CC=O

| ion formed | atom | proton affinity (kJ/mol) |
| --- | --- | --- |
| COC(=[OH+])C(=O)CC=O | O | 829 |
| COC(=O)C(=[OH+])CC=O | O | 810 |
| C[OH+]C(=O)C(=O)CC=O | O | 741 |